**Calculated bonds broken and formed (isolated molecules, 298.15 K, bond dissociation enthalpies in kJ/mol, ±2 kJ/mol)**

COC(=O)CC(=O)CCN + CCl -> CCCC(=O)CC(=O)OC + NCl; broken C-N in COC(=O)CC(=O)CCN 364.2, C-Cl in CCl 349.7; formed C-C in CCCC(=O)CC(=O)OC 375.6, N-Cl in NCl 256.4; ΔH 713.9 - 632.0 = 81.9 kJ/mol